Torsional energies of C#C/C=C/C(=C)F (calculated, gas phase, the rest relaxed at each angle, atoms numbered as in the SMILES, hydrogens last, ±0.4 kJ/mol)

| C3-C4-C5-C6 angle (degrees) | energy (kJ/mol) |
| --- | --- |
| -150 | 7 |
| -120 | 26 |
| -90 | 28 |
| -60 | 18 |
| -30 | 13 |
| 0 | 14 |
| 30 | 13 |
| 60 | 18 |
| 90 | 28 |
| 120 | 26 |
| 150 | 7 |
| 180 | 0 |